Enthalpies of isomers of C16H20O2 (calculated, isolated molecules, 298.15 K, ±0.8 kcal/mol):

isomer: ΔH relative to the lowest isomer listed (kcal/mol)
- C=C(CO/C=C\c1ccc(OC)cc1)C1CCC1: 49.4
- C=C[C@H](O/C=C\c1ccc(OC)cc1)C1CCC1: 49.1
- C=C[C@H](OC/C=C/CC(C)=O)c1ccc(C)cc1: 24.0
- C=C[C@H](CC(C)=O)OC/C=C/c1ccc(C)cc1: 20.3
- C=C[C@H](OC(=O)CC1CCC1)c1ccc(C)cc1: 10.3
- C=C[C@@H](C[C@@H](C=C)C(=O)OC)c1ccc(C)cc1: 8.8
- C=C[C@H](C[C@@H](C=C)c1ccc(C)cc1)OC(C)=O: 4.0
- C=C[C@@H](CC(=O)O)C[C@H](C=C)Cc1ccccc1: 0.0